Geometry (computed, isolated molecules, Å, at the energy minimum)

N[C@H](/N=C\c1cc2ccnnc2cn1)Nc1nnsn1, C10H9N9S:

Rotational constants (GHz): 0.576, 0.149, 0.130

29
N[C@H](/N=C\c1cc2ccnnc2cn1)Nc1nnsn1 C10H9N9S
H 2.1893 -0.4337 -2.5678
C -0.1747 0.3828 -1.2963
H -0.9094 1.1986 3.5892
N -2.5672 0.0505 -1.4544
H -3.2568 -1.2400 -2.8975
N -1.2169 1.7649 1.3386
C -1.4588 0.6108 -0.8691
N 1.1390 1.8384 1.2248
N -1.0391 -2.0021 -3.9832
N 1.3600 -1.1416 5.5138
C -1.1010 -1.1200 -2.9496
H 0.6571 0.8955 -0.8315
C 0.7330 0.0207 3.7550
H -2.7553 2.0505 0.0797
N 0.1191 -2.3131 -4.4856
H 1.0790 2.7737 1.6100
C 1.2655 -0.8544 -2.9393
N -0.0672 0.9051 3.1251
C 0.0036 1.0691 1.6808
C 1.2506 -1.7493 -3.9767
H 2.1587 -2.0703 -4.4650
N 0.4869 -0.3014 5.0766
N 1.7755 -0.5506 3.1746
H 0.0791 0.0754 1.2284
C -1.8129 1.5324 0.2373
S 2.4381 -1.5038 4.3141
H 1.9845 1.4094 1.5831
C -2.3861 -0.7874 -2.4396
C 0.0262 -0.5102 -2.3758

Fc1ccc([C@H]2C=C(Cc3ccccc3)C2)cc1, C17H15F:

Rotational constants (GHz): 0.723, 0.226, 0.186

33
Fc1ccc([C@H]2C=C(Cc3ccccc3)C2)cc1 C17H15F
C 0.6997 -0.4784 1.8253
C 2.4556 0.1991 3.8753
C -3.9311 -0.1984 -1.3163
F 0.9519 -0.7409 5.4147
H -1.0754 -2.0262 -1.2567
H -1.8502 1.7008 -3.2011
C -1.3068 -0.1619 -2.2922
H -3.3920 -2.0677 -0.4051
C -3.0580 -1.2407 -1.0161
H 3.6949 1.0060 2.3267
C 1.9799 -0.5494 -0.9554
C 0.1303 -0.1282 -2.7583
H 1.4787 2.2674 -1.1415
H 0.0143 -0.7439 1.0296
C 2.7633 0.5031 2.5512
H 3.2105 0.9869 0.0410
C 1.1246 1.3428 -0.6836
H 3.1218 0.4520 4.6866
H 0.2317 1.5489 -0.0932
H 0.2459 0.6486 -3.5172
C 1.8959 0.1737 1.5129
C 2.2229 0.5259 0.0894
C -2.1875 0.8745 -2.5886
C -3.4933 0.8582 -2.1046
H -4.9431 -0.2117 -0.9379
H 2.4100 -1.5330 -1.0905
C 0.3734 -0.7898 3.1380
C -1.7560 -1.2191 -1.4990
H -0.5483 -1.2926 3.3907
C 1.2625 -0.4418 4.1406
H -4.1647 1.6713 -2.3420
C 1.0363 0.1454 -1.6075
H 0.4027 -1.0812 -3.2151

C=C[C@H](OC(=O)C[Si](C)(C)C)Oc1ccccc1, C14H20O3Si:

Rotational constants (GHz): 0.444, 0.324, 0.227

38
C=C[C@H](OC(=O)C[Si](C)(C)C)Oc1ccccc1 C14H20O3Si
H 4.4965 1.3027 0.9757
H -2.8709 0.2785 3.2588
C -2.0716 -1.2938 -0.7715
C 1.7014 2.3251 -0.6287
H 1.3800 2.8238 -1.5326
C 2.5018 1.0350 1.6901
Si -0.5959 -1.4643 -1.9573
H -0.3085 2.0518 0.0605
C -1.9910 -0.0875 0.0913
C 3.4479 1.4723 0.7767
H -0.2023 0.5382 4.7513
H -0.1554 -3.1241 -3.7359
H 1.2412 -0.8325 -0.4136
C 0.7364 1.8911 0.2799
C 0.9747 -1.7184 -0.9908
H -1.4047 0.2039 -3.5984
C -0.4968 0.0708 -3.0087
H 3.7896 2.4563 -1.1062
H -1.4178 1.6466 1.6809
C -1.2602 0.3775 4.6111
C 1.1472 1.2449 1.4410
H -1.8864 -2.8378 -3.5710
H -1.0447 -3.8617 -2.4061
O -1.2926 -0.3523 1.2257
C 3.0526 2.1200 -0.3919
H -0.3669 0.9591 -2.3904
H 2.7885 0.5236 2.5976
O 0.3021 0.7756 2.4152
H 0.8809 -2.5553 -0.2973
H -2.1118 -2.1911 -0.1544
C -0.9567 -2.9602 -3.0138
H 0.3487 0.0126 -3.6960
C -1.8097 0.4362 3.4025
O -2.4462 0.9989 -0.1720
H -2.9756 -1.2230 -1.3753
C -1.0597 0.7281 2.1435
H 1.8018 -1.9360 -1.6694
H -1.8656 0.1654 5.4797

CC(=O)CCOCOCC=O, C7H12O4:

Rotational constants (GHz): 1.726, 0.590, 0.486

23
CC(=O)CCOCOCC=O C7H12O4
C -0.6143 -0.8766 1.0679
H -2.1468 1.0241 1.9248
O -1.9693 1.3844 -0.0192
C 1.4992 -1.3526 -0.2206
C 0.6699 -1.6628 1.0108
H 3.0448 -2.7926 0.1380
C 2.9495 -1.7486 -0.1615
C -1.8247 1.9723 -2.3318
H -1.1753 2.3289 -3.1533
O -2.9848 1.7161 -2.5188
H -1.2490 -1.2312 1.8861
H 0.4530 -2.7346 0.9902
H 1.2679 -1.4818 1.9052
C -1.3610 1.3429 1.2369
H -0.9727 2.3246 1.5175
H -0.6922 2.8352 -0.7697
C -1.1034 1.8470 -1.0217
O -0.2618 0.4814 1.2935
H 3.4544 -1.1492 0.5968
H -0.2554 1.1699 -1.1720
H -1.1632 -0.9729 0.1309
O 1.0167 -0.8328 -1.2027
H 3.4184 -1.5911 -1.1273